Computed isomers of C16H24N2O3S3 (isolated molecules, 298.15 K, machine-learned potential, ±1.4 kJ/mol):

isomer: relative enthalpy (kJ/mol)
O=S(=O)(N[C@@H]1CC[C@@H]2C[C@H]3CCS[C@@]32C[C@@H]1CCO)c1ccns1: 166.3
O=S(=O)(N[C@@H]1CC[C@@H]2C[C@@H]3CCS[C@@]23C[C@@H]1CCO)c1ccns1: 79.2
O=S(=O)(N[C@@H]1CC[C@@H]2C[C@@H]3CCS[C@@]23C[C@H]1CCO)c1ccns1: 90.4
O=S(=O)(N[C@@H]1CC[C@@H]2C[C@@H]3CCS[C@]23C[C@@H]1CCO)c1ccns1: 0.0